A relaxed molecule, computed positions (Å). Atoms in the order of the SMILES, hydrogens last

C1: at (2.187, 0.036, 2.337)
C2: at (2.325, -0.708, 1.009)
C3: at (2.899, 0.157, -0.071)
C4: at (2.275, 0.632, -1.158)
C5: at (0.862, 0.430, -1.518)
C6: at (0.514, 0.179, -2.849)
C7: at (-0.809, -0.039, -3.207)
C8: at (-1.813, -0.012, -2.244)
C9: at (-1.463, 0.257, -0.931)
O10: at (-2.502, 0.356, -0.009)
C11: at (-2.425, -0.379, 1.134)
C12: at (-3.642, -0.139, 1.974)
O13: at (-1.515, -1.110, 1.405)
C14: at (-0.151, 0.494, -0.559)
H15: at (3.150, 0.426, 2.667)
H16: at (1.804, -0.625, 3.112)
H17: at (1.506, 0.881, 2.244)
H18: at (1.360, -1.114, 0.711)
H19: at (2.996, -1.558, 1.153)
H20: at (3.950, 0.407, 0.039)
H21: at (2.864, 1.193, -1.875)
H22: at (1.290, 0.144, -3.601)
H23: at (-1.064, -0.238, -4.239)
H24: at (-2.849, -0.180, -2.497)
H25: at (-3.737, 0.923, 2.187)
H26: at (-3.561, -0.704, 2.895)
H27: at (-4.529, -0.445, 1.422)
H28: at (0.081, 0.735, 0.465)

Bonds of each atom but hydrogen, with their lengths:
C1: C2 1.528, H15 1.090, H16 1.088, H17 1.089
C2: C1 1.528, C3 1.498, H18 1.089, H19 1.092
C3: C2 1.498, C4 1.340, H20 1.086
C4: C3 1.340, C5 1.472, H21 1.084
C5: C4 1.472, C6 1.398, C14 1.396
C6: C5 1.398, C7 1.388, H22 1.081
C7: C6 1.388, C8 1.391, H23 1.082
C8: C7 1.391, C9 1.385, H24 1.080
C9: C8 1.385, O10 1.393, C14 1.384
O10: C9 1.393, C11 1.361
C11: O10 1.361, C12 1.498, O13 1.198
C12: C11 1.498, H25 1.087, H26 1.084, H27 1.089
O13: C11 1.198
C14: C5 1.396, C9 1.384, H28 1.077

Double bonds: C3=C4, C11=O13
Aromatic bonds: C5:C6, C5:C14, C6:C7, C7:C8, C8:C9, C9:C14

C3=C4 Z: C2 and C5 on the same side

SMILES: CC/C=C\c1cccc(OC(C)=O)c1